Calculated bonds broken and formed (isolated molecules, 298.15 K, bond dissociation enthalpies in kJ/mol, machine-learned potential, ±2 kJ/mol)

O=C(O)c1nc(F)co1 + [H][H] → O=Cc1nc(F)co1 + O: ΔH 7.0 kJ/mol
  broken: C-O in O=C(O)c1nc(F)co1 458.9, H-H in [H][H] 435.4
  formed: C-H in O=Cc1nc(F)co1 390.9, O-H in O 496.4

CCC(=O)SCC1CC1 + Br → BrCC1CC1 + CCC(=O)S: ΔH 20.5 kJ/mol
  broken: C-S in CCC(=O)SCC1CC1 314.4, Br-H in Br 364.7
  formed: C-Br in BrCC1CC1 287.7, S-H in CCC(=O)S 370.9

O=COCF + C → CC(F)OC=O + [H][H]: ΔH 24.3 kJ/mol
  broken: C-H in O=COCF 425.2, C-H in C 438.0
  formed: C-C in CC(F)OC=O 403.5, H-H in [H][H] 435.4